Reaction enthalpies from bond strengths, calculated (isolated molecules, 298.15 K, bond dissociation enthalpies in kJ/mol, ±2 kJ/mol):

COC(=O)c1ncc(C2CC2)cn1 + water, O -> COC(=O)c1ncc(O)cn1 + cyclopropane, C1CC1: ΔH 54.4 kJ/mol
  broken: C-C in COC(=O)c1ncc(C2CC2)cn1 482.3, O-H in water, O 496.4
  formed: C-O in COC(=O)c1ncc(O)cn1 469.6, C-H in cyclopropane, C1CC1 454.7